# Effects of one substituent (computed, gas phase, 298.15 K, ±0.6 kcal/mol)

## Addition of methanol to the carbonyl group with CO

substituent: molecule, product, reaction enthalpy (kcal/mol)
fluoro: CSc1cccc(C(=O)CF)c1, COC(O)(CF)c1cccc(SC)c1, -11.7
ethyl: CCCC(=O)c1cccc(SC)c1, CCCC(O)(OC)c1cccc(SC)c1, -7.0
dimethylamino: CSc1cccc(C(=O)CN(C)C)c1, COC(O)(CN(C)C)c1cccc(SC)c1, -11.4
methoxycarbonyl: COC(=O)CC(=O)c1cccc(SC)c1, COC(=O)CC(O)(OC)c1cccc(SC)c1, -11.9
benzyl: CSc1cccc(C(=O)CCc2ccccc2)c1, COC(O)(CCc1ccccc1)c1cccc(SC)c1, -8.0
isopropyl: CSc1cccc(C(=O)CC(C)C)c1, COC(O)(CC(C)C)c1cccc(SC)c1, -6.2
trifluoromethyl: CSc1cccc(C(=O)CC(F)(F)F)c1, COC(O)(CC(F)(F)F)c1cccc(SC)c1, -8.5
phenyl: CSc1cccc(C(=O)Cc2ccccc2)c1, COC(O)(Cc1ccccc1)c1cccc(SC)c1, -9.0

## Proton affinity

substituent: molecule, product, proton affinity (kcal/mol)
methoxycarbonyl: COC(=O)c1nccc(S(C)(=O)=O)n1, COC(=O)c1nc(S(C)(=O)=O)cc[nH+]1, 211.1
methylsulfonyl: CS(=O)(=O)c1ccnc(S(C)(=O)=O)n1, CS(=O)(=O)c1cc[nH+]c(S(C)(=O)=O)n1, 203.9
bromo: CS(=O)(=O)c1ccnc(Br)n1, CS(=O)(=O)c1cc[nH+]c(Br)n1, 202.5
chloro: CS(=O)(=O)c1ccnc(Cl)n1, CS(=O)(=O)c1cc[nH+]c(Cl)n1, 201.5
benzyl: CS(=O)(=O)c1ccnc(Cc2ccccc2)n1, CS(=O)(=O)c1cc[nH+]c(Cc2ccccc2)n1, 216.6
methyl: Cc1nccc(S(C)(=O)=O)n1, Cc1nc(S(C)(=O)=O)cc[nH+]1, 210.2
aminomethyl: CS(=O)(=O)c1ccnc(CN)n1, CS(=O)(=O)c1cc[nH+]c(CN)n1, 219.3
mercapto: CS(=O)(=O)c1ccnc(S)n1, CS(=O)(=O)c1cc[nH+]c(S)n1, 206.1

2-furyl: O=C(O)Cc1ccco1, O=C([OH2+])Cc1ccco1, 179.3
cyano: N#CCC(=O)O, N#CCC(=O)[OH2+], 158.6
fluoro: O=C(O)CF, O=C([OH2+])CF, 163.8
phenoxy: O=C(O)COc1ccccc1, O=C([OH2+])COc1ccccc1, 175.3
trifluoromethoxy: O=C(O)COC(F)(F)F, O=C([OH2+])COC(F)(F)F, 163.8
chloromethyl: O=C(O)CCCl, O=C([OH2+])CCCl, 173.3
hydroxy: O=C(O)CO, O=C([OH2+])CO, 170.2
cyanomethyl: N#CCCC(=O)O, N#CCCC(=O)[OH2+], 170.1